## Calculated dissociation curves (gas phase, molecules kept rigid in the shapes that they have in contact, zero with the same shapes far apart, from a machine-learned potential, ±0.004 eV)

### CC[C@@](C)(N)O and C1CO1, H···O

distance (Å)  interaction energy (eV)
1.48          -0.083
1.68          -0.302
1.88          -0.349
2.08          -0.325
2.28          -0.278
2.58          -0.205
2.88          -0.147
3.38          -0.083
3.88          -0.048
4.88          -0.018
5.88          -0.007
7.88          -0.002

### NC[C@@H]1N[C@@H]1Cl and CSC, H···S

distance (Å)  interaction energy (eV)
2.17          -0.172
2.37          -0.291
2.57          -0.319
2.77          -0.303
2.97          -0.270
3.27          -0.212
3.57          -0.161
4.07          -0.098
4.57          -0.060
5.57          -0.023
6.57          -0.010
8.57          -0.003

### [F-] and CC(N)=O, F···H

distance (Å)  interaction energy (eV)
0.89          -0.605
1.09          -1.955
1.29          -2.196
1.49          -2.082
1.69          -1.862
1.99          -1.515
2.29          -1.223
2.79          -0.875
3.29          -0.653
4.29          -0.405
5.29          -0.272
7.29          -0.146

### C=C(O)CCF and F, O···H

distance (Å)  interaction energy (eV)
1.33          -0.002
1.53          -0.274
1.73          -0.329
1.93          -0.302
2.13          -0.251
2.43          -0.176
2.73          -0.118
3.23          -0.060
3.73          -0.031
4.73          -0.010
5.73          -0.004
7.73          -0.003

### C and CS(C)=O, C···S

distance (Å)  interaction energy (eV)
3.98          -0.025
4.18          -0.058
4.38          -0.066
4.58          -0.062
4.78          -0.054
5.08          -0.040
5.38          -0.029
5.88          -0.017
6.38          -0.010
7.38          -0.004
8.38          -0.002
10.38         0.000

### CC(C)CC#N and CO, N···H

distance (Å)  interaction energy (eV)
1.77          -0.123
1.97          -0.224
2.17          -0.247
2.37          -0.235
2.57          -0.210
2.87          -0.168
3.17          -0.131
3.67          -0.086
4.17          -0.058
5.17          -0.029
6.17          -0.017
8.17          -0.007